**Calculated bonds broken and formed (gas phase, 298.15 K, bond dissociation enthalpies in kJ/mol, ±3 kJ/mol)**

C=Cc1cccc(S(=O)(=O)NCC(N)=O)c1 + CCl -> C + C=Cc1cccc(S(=O)(=O)NCC(N)=O)c1Cl; broken H-C in C=Cc1cccc(S(=O)(=O)NCC(N)=O)c1 474.0, C-Cl in CCl 349.7; formed H-C in C 438.0, C-Cl in C=Cc1cccc(S(=O)(=O)NCC(N)=O)c1Cl 390.0; ΔH 823.7 - 828.0 = -4.3 kJ/mol